Relaxed molecules: calculated positions (Å); atoms in the order of the SMILES, hydrogens last

C#C[C@H]1C=CCC[C@@H]1c1ccc(C#N)cc1:

Angles: C1–C2–C3 179°, C2–C3–C4 111°, C2–C3–C8 111°, C4–C3–C8 111°, C3–C4–C5 123°, C4–C5–C6 124°, C5–C6–C7 112°, C6–C7–C8 111°, C3–C8–C7 109°, C3–C8–C9 111°, C7–C8–C9 113°, C8–C9–C10 121°, C8–C9–C16 120°, C10–C9–C16 119°, C9–C10–C11 121°, C10–C11–C12 120°, C11–C12–C13 120°, C11–C12–C15 120°, C13–C12–C15 120°, C12–C13–N14 180°, C12–C15–C16 120°, C9–C16–C15 121°

29
C#C[C@H]1C=CCC[C@@H]1c1ccc(C#N)cc1
C -2.600 -1.466 1.646
C -2.149 -0.525 1.042
C -1.583 0.624 0.330
C -2.207 1.912 0.815
C -1.512 3.032 1.015
C -0.040 3.152 0.756
C 0.482 1.982 -0.069
C -0.049 0.657 0.479
C 0.594 -0.539 -0.170
C 0.551 -0.714 -1.556
C 1.139 -1.816 -2.155
C 1.788 -2.767 -1.366
C 2.401 -3.910 -1.979
N 2.895 -4.833 -2.474
C 1.839 -2.609 0.018
C 1.243 -1.500 0.604
H -3.000 -2.299 2.168
H -1.818 0.497 -0.732
H -3.271 1.888 1.012
H -2.029 3.908 1.389
H 0.167 4.094 0.244
H 0.493 3.204 1.710
H 1.572 1.970 -0.071
H 0.158 2.096 -1.107
H 0.169 0.619 1.550
H 0.051 0.018 -2.177
H 1.102 -1.945 -3.227
H 2.339 -3.349 0.625
H 1.275 -1.382 1.678

C#CCC=C=C[N+](=O)[O-]:

Angles: C1–C2–C3 179°, C2–C3–C4 112°, C3–C4–C5 123°, C4–C5–C6 179°, C5–C6–N7 120°, C6–N7–O8 119°, C6–N7–O9 115°, O8–N7–O9 126°

14
C#CCC=C=C[N+](=O)[O-]
C 1.352 0.975 -3.306
C 0.661 1.005 -2.320
C -0.159 1.032 -1.110
C 0.597 0.498 0.083
C 0.160 -0.486 0.816
C -0.293 -1.474 1.540
N -1.173 -1.209 2.678
O -1.484 -0.057 2.926
O -1.539 -2.197 3.301
H 1.953 0.951 -4.180
H -1.069 0.455 -1.260
H -0.455 2.061 -0.900
H 1.539 0.968 0.336
H -0.090 -2.522 1.399

COC(=O)c1cc(OC(C)=O)[nH]n1:

Angles: C1–O2–C3 114°, O2–C3–O4 124°, O2–C3–C5 113°, O4–C3–C5 123°, C3–C5–C6 125°, C3–C5–N13 123°, C6–C5–N13 113°, C5–C6–C7 103°, C6–C7–O8 126°, C6–C7–N12 108°, O8–C7–N12 126°, C7–O8–C9 121°, O8–C9–C10 110°, O8–C9–O11 124°, C10–C9–O11 126°, C7–N12–N13 112°, C5–N13–N12 104°

21
COC(=O)c1cc(OC(C)=O)[nH]n1
C -1.803 3.636 -2.554
O -0.902 2.737 -1.900
C -1.500 1.733 -1.259
O -2.696 1.565 -1.221
C -0.544 0.833 -0.587
C -0.898 -0.316 0.148
C 0.312 -0.803 0.566
O 0.505 -1.921 1.327
C 1.756 -2.330 1.673
C 1.675 -3.579 2.490
O 2.760 -1.753 1.353
N 1.278 0.021 0.097
N 0.771 1.035 -0.617
H -1.174 4.381 -3.025
H -2.394 3.106 -3.297
H -2.471 4.096 -1.831
H -1.878 -0.712 0.333
H 2.675 -3.884 2.775
H 1.191 -4.362 1.911
H 1.069 -3.398 3.375
H 2.267 -0.083 0.240